Calculated conformers (gas phase, atoms numbered as in the SMILES, hydrogens last, ±0.4 kJ/mol)

CC(=O)N/C=C/N(C)CC1CC1:

| conformer | shape | relative energy (kJ/mol) |
| --- | --- | --- |
| 1 | C1-C2-N4-C5 -179°; C2-N4-C5-C6 179°; C5-C6-N7-C8 6°; C6-N7-C9-C10 -72°; N7-C9-C10-C11 -90° | 0.00 |
| 2 | C1-C2-N4-C5 -178°; C2-N4-C5-C6 -179°; C5-C6-N7-C8 -5°; C6-N7-C9-C10 74°; N7-C9-C10-C11 159° | 0.03 |
| 3 | C1-C2-N4-C5 -179°; C2-N4-C5-C6 -180°; C5-C6-N7-C8 6°; C6-N7-C9-C10 -72°; N7-C9-C10-C11 155° | 1.20 |
| 4 | C1-C2-N4-C5 -179°; C2-N4-C5-C6 -174°; C5-C6-N7-C8 -147°; C6-N7-C9-C10 -74°; N7-C9-C10-C11 -90° | 3.94 |
| 5 | C1-C2-N4-C5 2°; C2-N4-C5-C6 170°; C5-C6-N7-C8 6°; C6-N7-C9-C10 -72°; N7-C9-C10-C11 -159° | 7.38 |

C[C@H]1CCCO[C@H]1[C@H](CNN)[C@@H](C#Cc1nncs1)[Si](C)(C)C:

| conformer | shape | relative energy (kJ/mol) |
| --- | --- | --- |
| 1 | O6-C7-C8-C9 -63°; C7-C8-C9-N10 144°; C8-C9-N10-N11 -76°; C9-N10-N11-H39 -24°; C7-C8-C12-C13 58°; C1 on C2 axial; C8 on C7 equatorial | 0.00 |
| 2 | O6-C7-C8-C9 -54°; C7-C8-C9-N10 -59°; C8-C9-N10-N11 87°; C9-N10-N11-H39 97°; C7-C8-C12-C13 50°; C1 on C2 axial; C8 on C7 equatorial; hydrogen bond N11-H···O6 2.23 Å | 10.40 |
| 3 | O6-C7-C8-C9 30°; C7-C8-C9-N10 173°; C8-C9-N10-N11 -180°; C9-N10-N11-H39 86°; C7-C8-C12-C13 -61°; C1 on C2 axial; C8 on C7 equatorial | 17.48 |
| 4 | O6-C7-C8-C9 1°; C7-C8-C9-N10 70°; C8-C9-N10-N11 67°; C9-N10-N11-H39 84°; C7-C8-C12-C13 -51°; C1 on C2 axial; C8 on C7 equatorial; hydrogen bond N10-H···O6 2.29 Å | 19.01 |
| 5 | O6-C7-C8-C9 35°; C7-C8-C9-N10 -79°; C8-C9-N10-N11 -173°; C9-N10-N11-H39 83°; C7-C8-C12-C13 -180°; C1 on C2 axial; C8 on C7 equatorial; hydrogen bond N10-H···O6 2.16 Å | 19.57 |

CC(C)(C)c1nccc(C=O)n1:

| conformer | shape | relative energy (kJ/mol) |
| --- | --- | --- |
| 1 | C1-C2-C5-N6 -60°; C8-C9-C10-O11 0° | 0.00 |
| 2 | C1-C2-C5-N6 -88°; C8-C9-C10-O11 -180° | 17.81 |